## Effects of one substituent, computed (isolated molecules, 298.15 K, ±0.6 kcal/mol)

### Bond dissociation enthalpy

| substituent | molecule | product | bond dissociation enthalpy (kcal/mol) |
| --- | --- | --- | --- |
| acetyl | CC(=O)c1cccc(CC(C)(C)C)c1 | CC(=O)c1[c]c(CC(C)(C)C)ccc1 + [H] | 111.5 |
| 4-fluorophenyl | CC(C)(C)Cc1cccc(-c2ccc(F)cc2)c1 | CC(C)(C)Cc1[c]c(-c2ccc(F)cc2)ccc1 + [H] | 112.1 |
| methoxy | COc1cccc(CC(C)(C)C)c1 | COc1[c]c(CC(C)(C)C)ccc1 + [H] | 112.1 |
| H | CC(C)(C)Cc1ccccc1 | CC(C)(C)Cc1[c]cccc1 + [H] | 112.3 |
| diazomethyl | CC(C)(C)Cc1cccc(C=[N+]=[N-])c1 | CC(C)(C)Cc1[c]c(C=[N+]=[N-])ccc1 + [H] | 112.6 |
| carboxymethyl | CC(C)(C)Cc1cccc(CC(=O)O)c1 | CC(C)(C)Cc1[c]c(CC(=O)O)ccc1 + [H] | 112.7 |
| azido | CC(C)(C)Cc1cccc(N=[N+]=[N-])c1 | CC(C)(C)Cc1[c]c(N=[N+]=[N-])ccc1 + [H] | 113.3 |
| peroxycarboxy | CC(C)(C)Cc1cccc(C(=O)OO)c1 | CC(C)(C)Cc1[c]c(C(=O)OO)ccc1 + [H] | 113.5 |
| nitrooxy | CC(C)(C)Cc1cccc(O[N+](=O)[O-])c1 | CC(C)(C)Cc1[c]c(O[N+](=O)[O-])ccc1 + [H] | 114.5 |
| sulfooxy | CC(C)(C)Cc1cccc(OS(=O)(=O)O)c1 | CC(C)(C)Cc1[c]c(OS(=O)(=O)O)ccc1 + [H] | 115.1 |

### Deprotonation enthalpy

| substituent | molecule | product | deprotonation enthalpy (kcal/mol) |
| --- | --- | --- | --- |
| nitro | CC(=O)NCSC(=O)C[N+](=O)[O-] | CC(=O)NCSC(=O)[CH-][N+](=O)[O-] | 323.5 |
| 4-chlorophenyl | CC(=O)NCSC(=O)Cc1ccc(Cl)cc1 | CC(=O)NCSC(=O)[CH-]c1ccc(Cl)cc1 | 333.1 |
| dihydroxyboryl | CC(=O)NCSC(=O)CB(O)O | CC(=O)NCSC(=O)[CH-]B(O)O | 333.9 |
| oxiranyl | CC(=O)NCSC(=O)CC1CO1 | CC(=O)NCSC(=O)[CH-]C1CO1 | 343.4 |
| acetoxy | CC(=O)NCSC(=O)COC(C)=O | CC(=O)NCSC(=O)[CH-]OC(C)=O | 346.3 |
| H | CC(=O)NCSC(C)=O | [CH2-]C(=O)SCNC(C)=O | 351.5 |